Vibrations (computed, gas phase, harmonic)

O[C@H](C1CC1)[C@@H](O)Cc1ccc(F)cc1, C12H15FO2

Frequencies (harmonic, cm-1): 25, 51, 58, 107, 120, 146, 170, 252, 262, 304, 311, 322, 342, 356, 422, 427, 459, 473, 511, 541, 562, 645, 650, 722, 778, 790, 831, 834, 843, 855, 863, 886, 947, 958, 970, 979, 995, 1035, 1048, 1063, 1078, 1086, 1115, 1117, 1150, 1161, 1178, 1203, 1211, 1221, 1230, 1258, 1265, 1293, 1316, 1324, 1332, 1357, 1370, 1396, 1440, 1455, 1467, 1475, 1494, 1519, 1554, 1642, 1660, 3001, 3010, 3051, 3102, 3137, 3149, 3178, 3180, 3185, 3214, 3215, 3229, 3244, 3798, 3833
Zero-point energy: 6.807 eV
Entropy at 298.15 K (vibrations below 60 cm^-1 counted as 60): 494.6 J/(mol K)
Rotational constants (GHz): 1.014, 0.332, 0.292

NCC1NC[C@@H]2CCCC[C@H]2CN1, C10H21N3

Frequencies (harmonic, cm-1): 60, 100, 109, 164, 198, 242, 246, 284, 294, 299, 332, 337, 375, 446, 460, 487, 493, 528, 569, 633, 701, 724, 781, 819, 854, 866, 872, 910, 927, 948, 961, 984, 992, 1038, 1058, 1073, 1088, 1100, 1100, 1130, 1143, 1148, 1167, 1180, 1187, 1201, 1236, 1246, 1265, 1292, 1301, 1310, 1328, 1329, 1364, 1368, 1373, 1380, 1383, 1389, 1390, 1396, 1401, 1411, 1417, 1485, 1489, 1492, 1493, 1497, 1501, 1502, 1508, 1522, 1669, 2955, 2966, 3008, 3008, 3011, 3017, 3018, 3022, 3023, 3026, 3057, 3060, 3065, 3067, 3074, 3079, 3098, 3488, 3522, 3550, 3574
Zero-point energy: 8.619 eV
Entropy at 298.15 K (vibrations below 60 cm^-1 counted as 60): 452.3 J/(mol K)
Rotational constants (GHz): 1.850, 0.438, 0.379

OCC(Br)CO, C3H7BrO2

Frequencies (harmonic, cm-1): 115, 128, 170, 253, 301, 354, 373, 425, 529, 674, 902, 929, 996, 1099, 1115, 1126, 1178, 1234, 1272, 1300, 1389, 1401, 1422, 1434, 1504, 1507, 3036, 3047, 3089, 3096, 3117, 3806, 3815
Zero-point energy: 2.860 eV
Entropy at 298.15 K (vibrations below 60 cm^-1 counted as 60): 359.7 J/(mol K)
Rotational constants (GHz): 2.268, 2.072, 1.217

CC(=O)OCC#Cc1ccccc1, C11H10O2

Frequencies (harmonic, cm-1): 12, 32, 47, 75, 88, 103, 188, 259, 309, 316, 385, 408, 428, 514, 529, 562, 606, 630, 674, 702, 738, 771, 846, 860, 938, 979, 991, 1003, 1008, 1019, 1051, 1052, 1071, 1072, 1097, 1174, 1197, 1265, 1289, 1308, 1311, 1353, 1398, 1417, 1477, 1481, 1483, 1488, 1531, 1621, 1649, 1809, 2303, 3067, 3085, 3142, 3144, 3183, 3184, 3192, 3200, 3207, 3213
Zero-point energy: 4.931 eV
Entropy at 298.15 K (vibrations below 60 cm^-1 counted as 60): 470.7 J/(mol K)
Rotational constants (GHz): 2.063, 0.304, 0.288

C1C[C@@H]2COCC[C@@]23CCN[C@@H]3C1, C11H19NO

Frequencies (harmonic, cm-1): 93, 147, 176, 202, 214, 257, 305, 329, 357, 403, 434, 437, 479, 523, 552, 581, 612, 686, 741, 803, 841, 849, 864, 883, 901, 916, 936, 943, 970, 992, 1016, 1033, 1047, 1066, 1074, 1096, 1122, 1137, 1148, 1166, 1175, 1188, 1211, 1226, 1239, 1256, 1260, 1268, 1286, 1306, 1322, 1331, 1343, 1348, 1368, 1375, 1384, 1389, 1394, 1397, 1420, 1424, 1447, 1483, 1496, 1497, 1503, 1504, 1513, 1514, 1535, 2876, 2977, 2985, 3004, 3020, 3024, 3037, 3040, 3049, 3059, 3068, 3075, 3086, 3089, 3091, 3103, 3110, 3113, 3546
Zero-point energy: 8.002 eV
Entropy at 298.15 K (vibrations below 60 cm^-1 counted as 60): 415.9 J/(mol K)
Rotational constants (GHz): 1.123, 0.857, 0.609